**Conformers of COC(=O)[C@@H](CO)C1CCC1, computed (isolated molecules, atoms numbered as in the SMILES, hydrogens last, from a machine-learned potential, ±0.4 kJ/mol)**

conformer: shape, relative energy (kJ/mol)
1: C1-O2-C3-O4 -1°; O2-C3-C5-C6 144°; C3-C5-C6-O7 66°; C5-C6-O7-H18 -55°; C3-C5-C8-C9 59°; hydrogen bond O7-H···O4 2.06 Å, 0.0
2: C1-O2-C3-O4 0°; O2-C3-C5-C6 171°; C3-C5-C6-O7 -57°; C5-C6-O7-H18 68°; C3-C5-C8-C9 -166°; hydrogen bond O7-H···O4 2.15 Å, 1.6
3: C1-O2-C3-O4 0°; O2-C3-C5-C6 61°; C3-C5-C6-O7 -74°; C5-C6-O7-H18 50°; C3-C5-C8-C9 172°, 2.6
4: C1-O2-C3-O4 0°; O2-C3-C5-C6 66°; C3-C5-C6-O7 -75°; C5-C6-O7-H18 49°; C3-C5-C8-C9 66°, 6.9
5: C1-O2-C3-O4 0°; O2-C3-C5-C6 -52°; C3-C5-C6-O7 73°; C5-C6-O7-H18 -53°; C3-C5-C8-C9 62°, 7.2